Computed forces (±0.009 eV/Å), one bond to hydrogen stretched or pressed. Atoms in the order of the SMILES, hydrogens last

molecule                  bond     relaxed length (Å)  length (Å)  force on H, away from its neighbour (eV/Å)  energy above the relaxed shape (eV)
C=CCC=[N+]=[N-]           C4–H12   1.076               1.184       -2.893                                      0.173
C#CC[C@@H](CC(C)C)C(=O)O  O11–H25  0.967               1.063       -3.449                                      0.187